## Geometry, computed (isolated molecules, Å, at the energy minimum)

### CC(=O)N/C=C\N(C)CO, C6H12N2O2

Rotational constants (GHz): 2.585, 0.715, 0.578

22
C6H12N2O2
H 2.0778 -1.0296 -0.9301
C -1.2517 1.2171 -0.3883
C 1.2428 -0.4769 -0.5315
N 0.3862 -1.2421 0.2564
H -1.9178 2.0407 -0.6457
C 0.5959 -2.5806 0.4454
O 1.5022 -3.1887 -0.0931
H 1.2551 3.4274 -0.6119
C 0.2638 3.0680 -0.8772
O -1.6365 0.6643 0.8678
H 0.1466 3.1450 -1.9641
H -0.4667 3.7180 -0.4011
C 1.1189 0.8294 -0.8040
H -0.3799 -0.7890 0.7348
C -0.3729 -3.2434 1.3918
N 0.0990 1.7088 -0.3862
H -1.3943 1.3079 1.5393
H 1.9014 1.2871 -1.3924
H -1.2677 -2.6485 1.5629
H -1.3867 0.4054 -1.1038
H 0.1297 -3.4065 2.3440
H -0.6452 -4.2138 0.9868

### C=C[C@H](CO)N/C=C/OC(C)=O, C8H13NO3

Rotational constants (GHz): 1.768, 0.401, 0.351

25
C8H13NO3
C -1.0766 0.4192 0.8509
H 0.0371 0.3185 -0.9985
O 1.4983 -0.9854 3.5198
O -0.1052 1.7167 -2.7906
C -1.9517 3.2587 -2.7459
H -2.9986 3.0049 -2.6028
H 2.4015 -2.2102 2.0951
H 1.4581 -0.3293 0.8419
N -0.4879 -0.5855 1.6132
C -0.7379 0.7562 -0.3951
H -1.7487 4.1699 -2.1851
H 2.1544 -1.4262 -1.1856
H 2.1549 -0.3078 3.3466
H -1.7360 3.4252 -3.7952
C 1.4197 -1.8303 2.3817
H -1.9021 0.9295 1.3284
O -1.4957 1.7482 -1.0149
H -0.4682 -0.3565 2.5962
C 0.6150 -2.1263 0.0713
C -1.0700 2.1632 -2.2274
H 1.2492 -2.9258 -1.7711
C 0.7836 -1.1313 1.1830
H 0.7968 -2.6725 2.6798
C 1.3816 -2.1654 -1.0159
H -0.1716 -2.8576 0.2203

### CO[C@H]1NC[C@H]2CCO[C@H]2S1, C7H13NO2S

Rotational constants (GHz): 2.026, 0.683, 0.582

24
C7H13NO2S
H -0.1447 -2.1150 1.3206
H 2.3314 3.6194 1.7141
O 0.3559 -2.8123 -0.5062
H -1.6435 -1.2971 -2.4308
H 1.1517 -2.1155 -2.2868
H 1.2501 2.7095 2.7924
H -0.2344 -3.2161 -2.4107
C -1.4376 0.3767 0.1627
H 0.5978 3.4811 1.3268
H -0.2362 -0.2670 -2.1677
N -0.3242 1.3134 0.1626
C 0.1816 -2.3741 -1.8636
C -1.1147 -1.0326 -0.3326
H 0.3641 0.7065 1.9970
O 1.7920 1.8110 1.0046
C 0.7624 0.8759 0.9885
H -1.9816 -1.6653 -0.1236
H -2.2416 0.7983 -0.4402
C -0.7562 -1.1578 -1.8173
H -1.8113 0.3173 1.1879
C 1.4613 2.9721 1.7527
H 0.0315 1.4592 -0.7759
S 1.5744 -0.6641 0.4169
C 0.0719 -1.7232 0.3289

### CO[C@H]1NC[C@H]2CCO[C@@H]2S1, C7H13NO2S

Rotational constants (GHz): 1.722, 0.740, 0.626

24
C7H13NO2S
H -1.8815 2.4114 1.5242
C -1.1099 2.1278 0.8115
C -0.3295 -0.2668 1.5364
S -0.4587 -0.9536 -1.6151
H -0.8422 -0.2686 2.4976
H -2.0474 0.2378 0.3778
H 0.7421 0.8501 -0.6304
H 2.2233 -1.5237 -2.0772
C -1.0424 0.6297 0.5505
H 3.5152 -1.8119 -0.8844
C 0.3117 -1.8652 -0.2200
O -0.9296 1.6681 -1.5307
H 2.3634 -3.1069 -1.2803
N -0.3672 -1.6393 1.0204
H -0.8866 3.6029 -0.8025
H 0.6927 0.0967 1.6954
C -0.3240 0.6421 -0.7801
C 2.4840 -2.0278 -1.1460
H -0.1490 2.4936 1.1767
H 0.0199 -2.2749 1.7060
H -2.4658 2.7980 -0.7675
C -1.3980 2.6634 -0.5981
O 1.6853 -1.5643 -0.0736
H 0.1944 -2.9187 -0.4907

### CO[C@H]1NC[C@@H]2CCO[C@H]2S1, C7H13NO2S

Rotational constants (GHz): 2.240, 0.624, 0.513

24
C7H13NO2S
H -0.5717 -2.6822 -3.0315
H -0.0497 -1.1779 -3.8096
C 0.5465 -0.9991 -0.8211
C -0.5432 -0.0053 -1.1629
N -0.1831 1.2608 0.9260
C 1.3033 1.4145 3.4216
H -1.6167 -0.2306 0.6872
H 0.1924 2.0616 0.4291
H -2.0174 -1.5406 -1.5265
H -2.0141 -0.2852 -2.7709
O 1.8118 1.1622 2.1198
H -0.0735 0.8017 -1.7331
H 0.1505 -1.7498 -0.1204
H 0.5159 -0.4243 1.8727
O 0.8935 -1.6094 -2.0398
C -1.3821 -0.8638 -2.1005
C -1.1701 0.5721 0.0934
S 1.9742 -0.2207 -0.0354
H 0.3723 1.9774 3.3762
C -0.2945 -1.6436 -2.8560
H 2.0618 1.9912 3.9410
C 0.9247 0.4388 1.3316
H 1.1344 0.4749 3.9537
H -1.9652 1.2773 -0.1447

### CO[C@H]1NC[C@@H]2CCO[C@@H]2S1, C7H13NO2S

Rotational constants (GHz): 1.839, 0.776, 0.645

24
C7H13NO2S
H 1.4966 -1.2189 -2.8666
C -1.2560 0.2314 0.6966
S 0.9945 -1.2310 -0.1190
C 1.3679 0.4362 -0.7542
C -0.8302 -1.0969 0.0870
H 2.7453 0.0449 -2.9462
O -1.2243 -2.0594 1.0239
N 0.7982 1.4463 0.0798
C -0.6618 1.4754 0.0593
H -0.9787 2.3497 0.6278
H -1.3124 -1.3295 -0.8588
H -1.0535 1.5786 -0.9574
H -1.6348 0.5184 2.8231
O 0.9491 0.6259 -2.0914
H 0.0751 0.3890 2.3847
H 1.3244 0.1360 -4.0104
H -2.3410 0.2786 0.5719
C 1.6721 -0.1538 -3.0237
H -1.7993 -1.8525 2.9653
C -0.9808 -1.5149 2.3345
H 2.4590 0.5061 -0.7020
C -0.9232 0.0113 2.1751
H -0.0434 -1.9147 2.7200
H 1.1572 2.3438 -0.2192